**Geometry (calculated, gas phase, Å, at the energy minimum)**

C=C(C)[C@@H]1CC[C@H]1c1ccco1, C11H14O:

26
C=C(C)[C@@H]1CC[C@H]1c1ccco1 C11H14O
C 3.381 1.225 -0.390
C -1.236 0.959 -1.820
C 1.460 0.348 0.354
H -0.344 -1.400 -0.671
C 0.036 -1.228 1.882
C -1.859 0.089 -0.768
C -1.333 -1.553 1.250
C 0.147 -0.023 0.915
H 0.076 -1.014 2.947
H -0.501 1.635 -1.380
H -1.599 -2.598 1.109
C -3.177 0.067 -0.551
H 1.861 2.444 0.749
C 2.169 1.507 0.320
H 0.781 -1.981 1.631
H -3.618 -0.571 0.201
O 2.154 -0.637 -0.289
H -1.986 1.549 -2.343
H -0.309 0.863 1.358
C 3.315 -0.083 -0.733
C -0.900 -0.748 0.010
H 3.976 -0.741 -1.265
H -3.846 0.684 -1.135
H 4.186 1.902 -0.613
H -2.136 -1.045 1.783
H -0.700 0.349 -2.551

Rotational constants (GHz): 1.661, 0.648, 0.532

CCC(S)(OC)OC, C5H12O2S:

20
CCC(S)(OC)OC C5H12O2S
C 0.373 0.209 0.194
C -0.489 1.106 -0.687
C -1.659 1.751 0.036
O 1.298 -0.373 -0.671
H -0.528 -2.056 -0.702
H 1.843 1.955 0.751
H -2.254 2.335 -0.664
H -1.313 2.411 0.828
H 2.873 -0.808 0.612
C 2.199 -1.304 -0.085
O -0.360 -0.750 0.910
H -0.837 0.495 -1.521
H 1.664 -2.094 0.442
H -1.477 -2.415 0.759
S 1.165 1.141 1.568
H 0.167 1.863 -1.116
H -1.992 -1.117 -0.334
H 2.763 -1.727 -0.910
C -1.130 -1.626 0.099
H -2.306 1.002 0.490

Rotational constants (GHz): 1.889, 1.622, 1.187